Computed geometry of C#CCC(=C=O)CN, C6H7NO (isolated molecules, Å, at the energy minimum):

Rotational constants (GHz): 2.356, 1.532, 1.050

15
C#CCC(=C=O)CN
C 0.921 -2.465 1.416
C 0.951 -1.279 1.202
C 0.960 0.157 0.915
C 0.465 0.452 -0.483
C 1.278 0.961 -1.380
O 1.997 1.413 -2.179
C -0.965 0.151 -0.838
N -1.861 0.956 -0.010
H 0.904 -3.508 1.611
H 1.966 0.550 1.059
H 0.305 0.664 1.625
H -1.161 -0.899 -0.611
H -1.111 0.284 -1.914
H -1.834 1.923 -0.306
H -2.815 0.637 -0.107